Enthalpies of isomers (computed, isolated molecules, 298.15 K)

C11H18 (±2 kJ/mol)

isomer,enthalpy above the lowest of these (kJ/mol)
CC[C@@H]1C=C[C@H](C(C)C)C=C1,27.4
C#C[C@H]1CC[C@@H](C(C)(C)C)C1,106.1
C1CC[C@H]2[C@H](C1)CC[C@H]1C[C@H]12,0.0

C16H29N3O2S (±1.3 kJ/mol)

isomer,enthalpy above the lowest of these (kJ/mol)
CO[C@H]1CC[C@@]2(SC)NCC[C@H](CCO)C[C@H]2[C@@H]1NCC#N,0.0
CO[C@H]1CC[C@]2(SC)NCC[C@@H](CCO)C[C@H]2[C@@H]1NCC#N,1.8
CO[C@H]1CC[C@@]2(SC)NCC[C@H](CCO)C[C@H]2[C@H]1NCC#N,6.2
CO[C@H]1CC[C@]2(SC)NCC[C@H](CCO)C[C@H]2[C@H]1NCC#N,21.5

C8H16N2O4 (±1 kJ/mol)

isomer,enthalpy above the lowest of these (kJ/mol)
COC(=O)[C@H]1CO[C@@H](NO)[C@@H](CN)C1,12.7
COC(=O)[C@H]1CO[C@H](NO)[C@@H](CN)C1,0.0
COC(=O)[C@H]1CO[C@H](NO)[C@H](CN)C1,1.2
COC(=O)[C@H]1CO[C@@H](NO)[C@H](CN)C1,2.9

C6H2N2S (±1.7 kJ/mol)

isomer,enthalpy above the lowest of these (kJ/mol)
C#Cc1csc(C#N)n1,150.5
C#Cc1nc(C#N)cs1,143.1
C#CC#Cc1ncns1,259.2
N#Cc1ccc(C#N)s1,5.8
N#Cc1cscc1C#N,0.0

C7H7F4N5O (±1.1 kJ/mol)

isomer,enthalpy above the lowest of these (kJ/mol)
F[C@H]1OCC[C@H]1/N=C\c1nnnn1C(F)(F)F,23.7
F[C@H]1OCC[C@@H]1/N=C\c1nnnn1C(F)(F)F,18.5
F[C@H]1OCC[C@@H]1/N=C/c1nnnn1C(F)(F)F,0.0
F[C@H]1OCC[C@H]1/N=C/c1nnnn1C(F)(F)F,7.9

C6H9NO3 (±0.8 kJ/mol)

isomer,enthalpy above the lowest of these (kJ/mol)
NC(=O)[C@H]1CO[C@@H](C=O)C1,0.2
NC(=O)[C@H]1CO[C@H](C=O)C1,0.0

C19H27NO2S (±1.4 kJ/mol)

isomer,enthalpy above the lowest of these (kJ/mol)
c1cncc(CO[C@]23CCCCC[C@@]24SCCCC[C@@H]4OC3)c1,29.9
c1cncc(CO[C@]23CCCCC[C@]24SCCCC[C@@H]4OC3)c1,13.6
c1cncc(CO[C@]23CCCCC[C@]24SCCCC[C@H]4OC3)c1,14.6
c1cncc(CO[C@]23CCCCC[C@@]24SCCCC[C@H]4OC3)c1,0.0

C8H12OSi (±0.8 kJ/mol)

isomer,enthalpy above the lowest of these (kJ/mol)
C#CC/C=C\O[C@H]([SiH3])C=C,0.0
C#CC/C=C/O[C@H]([SiH3])C=C,0.6